## Computed conformers (gas phase, atoms numbered as in the SMILES, hydrogens last, from a machine-learned potential, ±0.004 eV)

### CS(=O)(=O)/C=C/C=C/CN

conformer  shape                                                                        energy above the lowest (eV)
1          C1-S2-C5-C6 112°; C5-C6-C7-C8 180°; C7-C8-C9-N10 -6°; C8-C9-N10-H20 -70°     0.000
2          C1-S2-C5-C6 113°; C5-C6-C7-C8 -179°; C7-C8-C9-N10 0°; C8-C9-N10-H20 -59°     0.012
3          C1-S2-C5-C6 111°; C5-C6-C7-C8 179°; C7-C8-C9-N10 -127°; C8-C9-N10-H20 -174°  0.016
4          C1-S2-C5-C6 -111°; C5-C6-C7-C8 -178°; C7-C8-C9-N10 120°; C8-C9-N10-H20 64°   0.018

### CS(=O)(=O)/C=C/C=C\CO

conformer  shape                                                                        energy above the lowest (eV)
1          C1-S2-C5-C6 -114°; C5-C6-C7-C8 -179°; C7-C8-C9-O10 -125°; C8-C9-O10-H20 63°  0.000
2          C1-S2-C5-C6 -113°; C5-C6-C7-C8 178°; C7-C8-C9-O10 124°; C8-C9-O10-H20 -62°   0.006
3          C1-S2-C5-C6 -112°; C5-C6-C7-C8 177°; C7-C8-C9-O10 138°; C8-C9-O10-H20 173°   0.026
4          C1-S2-C5-C6 113°; C5-C6-C7-C8 178°; C7-C8-C9-O10 145°; C8-C9-O10-H20 177°    0.032

### CS(=O)(=O)/C=C\C=C/CO

conformer  shape                                                                                                       energy above the lowest (eV)
1          C1-S2-C5-C6 79°; C5-C6-C7-C8 -173°; C7-C8-C9-O10 -126°; C8-C9-O10-H20 59°                                   0.000
2          C1-S2-C5-C6 -53°; C5-C6-C7-C8 -73°; C7-C8-C9-O10 125°; C8-C9-O10-H20 -78°; hydrogen bond O10-H···O4 1.97 Å  0.008
3          C1-S2-C5-C6 86°; C5-C6-C7-C8 -179°; C7-C8-C9-O10 124°; C8-C9-O10-H20 -57°                                   0.009
4          C1-S2-C5-C6 81°; C5-C6-C7-C8 -179°; C7-C8-C9-O10 132°; C8-C9-O10-H20 171°                                   0.033

### CS(=O)(=O)/C=C/C=C/Oc1ccccc1

conformer  shape                                                                       energy above the lowest (eV)
1          C1-S2-C5-C6 -112°; C5-C6-C7-C8 179°; C7-C8-O9-C10 160°; C8-O9-C10-C11 -34°  0.000
2          C1-S2-C5-C6 113°; C5-C6-C7-C8 -179°; C7-C8-O9-C10 159°; C8-O9-C10-C11 -36°  0.005
3          C1-S2-C5-C6 112°; C5-C6-C7-C8 -179°; C7-C8-O9-C10 -3°; C8-O9-C10-C11 -83°   0.008

### CS(=O)(=O)/C=C/C=C\Oc1ccccc1

conformer  shape                                                                         energy above the lowest (eV)
1          C1-S2-C5-C6 111°; C5-C6-C7-C8 177°; C7-C8-O9-C10 161°; C8-O9-C10-C11 -36°     0.000
2          C1-S2-C5-C6 -113°; C5-C6-C7-C8 177°; C7-C8-O9-C10 160°; C8-O9-C10-C11 147°    0.002
3          C1-S2-C5-C6 111°; C5-C6-C7-C8 -178°; C7-C8-O9-C10 -158°; C8-O9-C10-C11 -147°  0.002

### CS(=O)(=O)/C=C\C=C/Oc1ccccc1

conformer  shape                                                                      energy above the lowest (eV)
1          C1-S2-C5-C6 -91°; C5-C6-C7-C8 176°; C7-C8-O9-C10 156°; C8-O9-C10-C11 -33°  0.000
2          C1-S2-C5-C6 81°; C5-C6-C7-C8 -174°; C7-C8-O9-C10 -159°; C8-O9-C10-C11 34°  0.001
3          C1-S2-C5-C6 -97°; C5-C6-C7-C8 180°; C7-C8-O9-C10 -159°; C8-O9-C10-C11 35°  0.007